Conformers of CO[C@@H]1CCCCC[C@@H]2O[C@@H]3C[C@@H](CN)[C@H]3C[C@]21F (calculated, isolated molecules, atoms numbered as in the SMILES, hydrogens last, from a machine-learned potential, ±0.1 kcal/mol)

conformer: shape | energy above the lowest (kcal/mol)
- 1: C1-O2-C3-C4 60°; C12-C13-C14-N15 172°; C13-C14-N15-H41 -57°; C8 on C9 equatorial; C12 on C11 equatorial; C13 on C16 equatorial; F19 on C18 axial; C3 on C18 equatorial | 0.00
- 2: C1-O2-C3-C4 -83°; C12-C13-C14-N15 175°; C13-C14-N15-H41 -64°; C8 on C9 equatorial; C12 on C11 equatorial; C13 on C16 equatorial; F19 on C18 axial; C3 on C18 equatorial | 1.11
- 3: C1-O2-C3-C4 -140°; C12-C13-C14-N15 -72°; C13-C14-N15-H41 179°; C8 on C9 equatorial; C12 on C11 equatorial; C13 on C16 equatorial; F19 on C18 axial; C3 on C18 equatorial | 1.19
- 4: C1-O2-C3-C4 -83°; C12-C13-C14-N15 -73°; C13-C14-N15-H41 58°; C8 on C9 equatorial; C12 on C11 equatorial; C13 on C16 equatorial; F19 on C18 axial; C3 on C18 equatorial | 1.29
- 5: C1-O2-C3-C4 61°; C12-C13-C14-N15 173°; C13-C14-N15-H41 -67°; C8 on C9 equatorial; C12 on C11 equatorial; C13 on C16 equatorial; F19 on C18 axial; C3 on C18 equatorial | 1.78